Bond dissociation enthalpy by substituent (calculated, isolated molecules, 298.15 K, ±2 kJ/mol)

substituent: molecule, product, bond dissociation enthalpy (kJ/mol)
formyl: O=CCNC(=O)CBr, O=C[CH]NC(=O)CBr + [H], 339.4
isopropenyl: C=C(C)CNC(=O)CBr, C=C(C)[CH]NC(=O)CBr + [H], 340.1
ethynyl: C#CCNC(=O)CBr, C#C[CH]NC(=O)CBr + [H], 345.4
cyano: N#CCNC(=O)CBr, N#C[CH]NC(=O)CBr + [H], 356.1
silyl: O=C(CBr)NC[SiH3], O=C(CBr)N[CH][SiH3] + [H], 370.4
amino: NCNC(=O)CBr, N[CH]NC(=O)CBr + [H], 382.5
acetamido: CC(=O)NCNC(=O)CBr, CC(=O)N[CH]NC(=O)CBr + [H], 383.0
hydroxy: O=C(CBr)NCO, O=C(CBr)N[CH]O + [H], 387.8
methyl: CCNC(=O)CBr, C[CH]NC(=O)CBr + [H], 389.1
dimethylamino: CN(C)CNC(=O)CBr, CN(C)[CH]NC(=O)CBr + [H], 390.9
ethyl: CCCNC(=O)CBr, CC[CH]NC(=O)CBr + [H], 391.5
hydroxymethyl: O=C(CBr)NCCO, O=C(CBr)N[CH]CO + [H], 392.6
H: CNC(=O)CBr, [CH2]NC(=O)CBr + [H], 392.9
methoxy: COCNC(=O)CBr, CO[CH]NC(=O)CBr + [H], 395.4
tert-butyl: CC(C)(C)CNC(=O)CBr, CC(C)(C)[CH]NC(=O)CBr + [H], 396.1
chloro: O=C(CBr)NCCl, O=C(CBr)N[CH]Cl + [H], 396.3
trifluoromethyl: O=C(CBr)NCC(F)(F)F, O=C(CBr)N[CH]C(F)(F)F + [H], 398.3
bromo: O=C(CBr)NCBr, O=C(CBr)N[CH]Br + [H], 400.9
acetoxy: CC(=O)OCNC(=O)CBr, CC(=O)O[CH]NC(=O)CBr + [H], 413.0
fluoro: O=C(CBr)NCF, O=C(CBr)N[CH]F + [H], 413.7

tert-butyl: CN(C)c1nc2ccc(C(C)(C)C)cc2[nH]1, CN(C)c1nc2ccc(C(C)(C)C)[c]c2[nH]1 + [H], 468.4
vinyl: C=Cc1ccc2nc(N(C)C)[nH]c2c1, C=Cc1[c]c2[nH]c(N(C)C)nc2cc1 + [H], 472.6
ethyl: CCc1ccc2nc(N(C)C)[nH]c2c1, CCc1[c]c2[nH]c(N(C)C)nc2cc1 + [H], 473.5
methyl: Cc1ccc2nc(N(C)C)[nH]c2c1, Cc1[c]c2[nH]c(N(C)C)nc2cc1 + [H], 473.6
H: CN(C)c1nc2ccccc2[nH]1, CN(C)c1nc2ccc[c]c2[nH]1 + [H], 473.7
phenyl: CN(C)c1nc2ccc(-c3ccccc3)cc2[nH]1, CN(C)c1nc2ccc(-c3ccccc3)[c]c2[nH]1 + [H], 473.7
acetyl: CC(=O)c1ccc2nc(N(C)C)[nH]c2c1, CC(=O)c1[c]c2[nH]c(N(C)C)nc2cc1 + [H], 473.7
aminomethyl: CN(C)c1nc2ccc(CN)cc2[nH]1, CN(C)c1nc2ccc(CN)[c]c2[nH]1 + [H], 473.8
methoxy: COc1ccc2nc(N(C)C)[nH]c2c1, COc1[c]c2[nH]c(N(C)C)nc2cc1 + [H], 474.3
hydroxymethyl: CN(C)c1nc2ccc(CO)cc2[nH]1, CN(C)c1nc2ccc(CO)[c]c2[nH]1 + [H], 476.2
methylthio: CSc1ccc2nc(N(C)C)[nH]c2c1, CSc1[c]c2[nH]c(N(C)C)nc2cc1 + [H], 476.6
amino: CN(C)c1nc2ccc(N)cc2[nH]1, CN(C)c1nc2ccc(N)[c]c2[nH]1 + [H], 476.6
bromo: CN(C)c1nc2ccc(Br)cc2[nH]1, CN(C)c1nc2ccc(Br)[c]c2[nH]1 + [H], 478.9
ethynyl: C#Cc1ccc2nc(N(C)C)[nH]c2c1, C#Cc1[c]c2[nH]c(N(C)C)nc2cc1 + [H], 479.1
hydroxy: CN(C)c1nc2ccc(O)cc2[nH]1, CN(C)c1nc2ccc(O)[c]c2[nH]1 + [H], 479.1
carboxy: CN(C)c1nc2ccc(C(=O)O)cc2[nH]1, CN(C)c1nc2ccc(C(=O)O)[c]c2[nH]1 + [H], 479.6
formyl: CN(C)c1nc2ccc(C=O)cc2[nH]1, CN(C)c1nc2ccc(C=O)[c]c2[nH]1 + [H], 480.0
cyano: CN(C)c1nc2ccc(C#N)cc2[nH]1, CN(C)c1nc2ccc(C#N)[c]c2[nH]1 + [H], 480.9
chloro: CN(C)c1nc2ccc(Cl)cc2[nH]1, CN(C)c1nc2ccc(Cl)[c]c2[nH]1 + [H], 481.0
fluoro: CN(C)c1nc2ccc(F)cc2[nH]1, CN(C)c1nc2ccc(F)[c]c2[nH]1 + [H], 484.2

mercapto: O=c1cc(S)[nH]c(=O)[nH]1, O=C1C=C(S)[N]C(=O)N1 + [H], 406.8
cyclopropyl: O=c1cc(C2CC2)[nH]c(=O)[nH]1, O=C1C=C(C2CC2)[N]C(=O)N1 + [H], 410.0
bromo: O=c1cc(Br)[nH]c(=O)[nH]1, O=C1C=C(Br)[N]C(=O)N1 + [H], 416.0
4-aminophenyl: Nc1ccc(-c2cc(=O)[nH]c(=O)[nH]2)cc1, Nc1ccc(C2=CC(=O)NC(=O)[N]2)cc1 + [H], 416.8
4-cyanophenyl: N#Cc1ccc(-c2cc(=O)[nH]c(=O)[nH]2)cc1, N#Cc1ccc(C2=CC(=O)NC(=O)[N]2)cc1 + [H], 418.0
4-methylphenyl: Cc1ccc(-c2cc(=O)[nH]c(=O)[nH]2)cc1, Cc1ccc(C2=CC(=O)NC(=O)[N]2)cc1 + [H], 418.8
tert-butyl: CC(C)(C)c1cc(=O)[nH]c(=O)[nH]1, CC(C)(C)C1=CC(=O)NC(=O)[N]1 + [H], 419.7
methylthio: CSc1cc(=O)[nH]c(=O)[nH]1, CSC1=CC(=O)NC(=O)[N]1 + [H], 420.0
propargyl: C#CCc1cc(=O)[nH]c(=O)[nH]1, C#CCC1=CC(=O)NC(=O)[N]1 + [H], 420.5
dimethylphosphino: CP(C)c1cc(=O)[nH]c(=O)[nH]1, CP(C)C1=CC(=O)NC(=O)[N]1 + [H], 420.9
methylsulfinyl: CS(=O)c1cc(=O)[nH]c(=O)[nH]1, CS(=O)C1=CC(=O)NC(=O)[N]1 + [H], 421.4
ethyl: CCc1cc(=O)[nH]c(=O)[nH]1, CCC1=CC(=O)NC(=O)[N]1 + [H], 422.1
H: O=c1cc[nH]c(=O)[nH]1 (uracil), O=C1C=C[N]C(=O)N1 + [H], 423.5
carboxymethyl: O=C(O)Cc1cc(=O)[nH]c(=O)[nH]1, O=C(O)CC1=CC(=O)NC(=O)[N]1 + [H], 423.9
2-oxopropyl: CC(=O)Cc1cc(=O)[nH]c(=O)[nH]1, CC(=O)CC1=CC(=O)NC(=O)[N]1 + [H], 425.4
trifluoromethyl: O=c1cc(C(F)(F)F)[nH]c(=O)[nH]1, O=C1C=C(C(F)(F)F)[N]C(=O)N1 + [H], 426.3
trimethylsilyl: C[Si](C)(C)c1cc(=O)[nH]c(=O)[nH]1, C[Si](C)(C)C1=CC(=O)NC(=O)[N]1 + [H], 427.8
carboxy: O=C(O)c1cc(=O)[nH]c(=O)[nH]1, O=C1C=C(C(=O)O)[N]C(=O)N1 + [H], 428.7
nitro: O=c1cc([N+](=O)[O-])[nH]c(=O)[nH]1, O=C1C=C([N+](=O)[O-])[N]C(=O)N1 + [H], 430.7
formyl: O=Cc1cc(=O)[nH]c(=O)[nH]1, O=CC1=CC(=O)NC(=O)[N]1 + [H], 434.3